**Calculated conformers (isolated molecules, atoms numbered as in the SMILES, hydrogens last, ±0.4 kJ/mol)**

**CCO[C@@]1(B(O)O)[C@@H](F)[C@@H]1C(=O)OCNN**

| conformer | shape | relative energy (kJ/mol) |
| --- | --- | --- |
| 1 | C1-C2-O3-C4 -176°; C2-O3-C4-B5 80°; O3-C4-B5-O6 -171°; C4-B5-O6-H22 1°; C4-B5-O7-H23 3°; hydrogen bond O7-H···O3 2.25 Å | 0.0 |
| 2 | C1-C2-O3-C4 -177°; C2-O3-C4-B5 80°; O3-C4-B5-O6 19°; C4-B5-O6-H22 1°; C4-B5-O7-H23 -173° | 2.0 |
| 3 | C1-C2-O3-C4 -176°; C2-O3-C4-B5 79°; O3-C4-B5-O6 16°; C4-B5-O6-H22 2°; C4-B5-O7-H23 -178°; hydrogen bond N16-H···O7 2.26 Å | 6.9 |
| 4 | C1-C2-O3-C4 179°; C2-O3-C4-B5 -78°; O3-C4-B5-O6 164°; C4-B5-O6-H22 177°; C4-B5-O7-H23 0° | 10.1 |
| 5 | C1-C2-O3-C4 -178°; C2-O3-C4-B5 74°; O3-C4-B5-O6 0°; C4-B5-O6-H22 179°; C4-B5-O7-H23 -179° | 51.6 |

**CCO[C@@]1(B(O)O)[C@H](C(=O)OCNN)[C@@H]1F**

| conformer | shape | relative energy (kJ/mol) |
| --- | --- | --- |
| 1 | C1-C2-O3-C4 -177°; C2-O3-C4-B5 79°; O3-C4-B5-O6 16°; C4-B5-O6-H22 1°; C4-B5-O7-H23 4° | 0.0 |
| 2 | C1-C2-O3-C4 -175°; C2-O3-C4-B5 81°; O3-C4-B5-O6 -173°; C4-B5-O6-H22 -11°; C4-B5-O7-H23 4°; hydrogen bond O6-H···O10 1.98 Å; hydrogen bond O7-H···O3 2.21 Å | 0.8 |
| 3 | C1-C2-O3-C4 178°; C2-O3-C4-B5 -80°; O3-C4-B5-O6 166°; C4-B5-O6-H22 -3°; C4-B5-O7-H23 -2°; hydrogen bond O7-H···O3 2.21 Å | 1.9 |
| 4 | C1-C2-O3-C4 179°; C2-O3-C4-B5 61°; O3-C4-B5-O6 -127°; C4-B5-O6-H22 -12°; C4-B5-O7-H23 -174° | 35.2 |